Computed heats of reaction (gas phase, 298.15 K, ±0.6 kcal/mol)

reaction: heat of reaction (kcal/mol)
NC(=O)c1cc(S)[nH]n1 + nitric acid (O[N+](=O)[O-]) → NC(=O)c1n[nH]c(S)c1[N+](=O)[O-] + water (O): -21.1
NC(=O)c1cc(S)[nH]n1 + methane (C) → Cc1cc(S)[nH]n1 + formamide (NC=O): 9.5
NC(=O)c1cc([N+](=O)[O-])n[nH]1 + methane (C) → Cc1cc([N+](=O)[O-])n[nH]1 + formamide (NC=O): 7.8
NC(=O)c1cc([N+](=O)[O-])n[nH]1 + water (O) → ammonia (N) + O=C(O)c1cc([N+](=O)[O-])n[nH]1: 2.7
NCc1cc(-c2ccccc2)[nH]n1 + nitric acid (O[N+](=O)[O-]) → NCc1n[nH]c(-c2ccccc2)c1[N+](=O)[O-] + water (O): -27.4
NCc1cc(-c2ccccc2)[nH]n1 + chlorine (ClCl) → NCc1cc(-c2ccccc2Cl)[nH]n1 + hydrogen chloride (Cl): -28.2
NCc1cc(-c2ccccc2)n[nH]1 + methane (C) → methylamine (CN) + Cc1cc(-c2ccccc2)n[nH]1: 5.2
NCc1cc(-c2ccccc2)n[nH]1 + chlorine (ClCl) → NCc1cc(-c2ccccc2Cl)n[nH]1 + hydrogen chloride (Cl): -27.7
NCc1cc(Br)n[nH]1 + nitric acid (O[N+](=O)[O-]) → NCc1[nH]nc(Br)c1[N+](=O)[O-] + water (O): -26.7
NCc1cc(Br)n[nH]1 + methane (C) → methylamine (CN) + Cc1cc(Br)n[nH]1: 5.3
NCc1cc(C(N)=O)n[nH]1 + nitric acid (O[N+](=O)[O-]) → NCc1[nH]nc(C(N)=O)c1[N+](=O)[O-] + water (O): -22.6
NCc1cc(C(N)=O)n[nH]1 + methane (C) → methylamine (CN) + Cc1cc(C(N)=O)n[nH]1: 5.4
NCc1cc(C=O)n[nH]1 + hydrogen peroxide (OO) → NCc1cc(C(=O)O)n[nH]1 + water (O): -86.3
NCc1cc(C=O)n[nH]1 + methane (C) → formaldehyde (C=O) + Cc1cc(CN)[nH]n1: 12.1
NCc1cc(CN)[nH]n1 + methane (C) → methylamine (CN) + Cc1cc(CN)n[nH]1: 5.0
NCc1cc(CN)[nH]n1 + chlorine (ClCl) → NCc1cc(C(N)Cl)n[nH]1 + hydrogen chloride (Cl): -33.9
NCc1cc(CO)[nH]n1 + nitric acid (O[N+](=O)[O-]) → NCc1n[nH]c(CO)c1[N+](=O)[O-] + water (O): -31.4
NCc1cc(CO)[nH]n1 → NCc1cc(C=O)[nH]n1 + hydrogen ([H][H]): 14.0
NCc1cc(CO)n[nH]1 + chlorine (ClCl) → NCc1[nH]nc(CO)c1Cl + hydrogen chloride (Cl): -27.1
NCc1cc(CO)n[nH]1 + methane (C) → methylamine (CN) + Cc1cc(CO)n[nH]1: 5.2
NCc1cc(F)[nH]n1 + chlorine (ClCl) → NC(Cl)c1cc(F)[nH]n1 + hydrogen chloride (Cl): -33.6
NCc1cc(S)n[nH]1 + nitric acid (O[N+](=O)[O-]) → NCc1[nH]nc(S)c1[N+](=O)[O-] + water (O): -30.5
NCc1cc(S)n[nH]1 + methane (C) → methylamine (CN) + Cc1cc(S)n[nH]1: 5.2